Computed enthalpies of isomers (gas phase, 298.15 K):

C9H10ClNOSi (±0.01 eV)

{"isomer": "O=C(C[SiH3])/N=C/c1ccc(Cl)cc1", "enthalpy_above_the_lowest_of_these_ev": 0.000}
{"isomer": "O=C(C[SiH3])/N=C\\c1ccc(Cl)cc1", "enthalpy_above_the_lowest_of_these_ev": 0.161}

C10H17N5O5S2 (±0.04 eV)

{"isomer": "CS(=O)(=O)/C(=N/O)[C@H]1CCN[C@@H](S(=O)(=O)Nc2cnc[nH]2)C1", "enthalpy_above_the_lowest_of_these_ev": 0.000}
{"isomer": "CCO[C@H]1[C@H](S(C)(=O)=O)SCC[C@]1(N)/N=C/Oc1nnon1", "enthalpy_above_the_lowest_of_these_ev": 1.570}
{"isomer": "CC[C@H]1C[C@@H](S(N)(=O)=O)[C@H]([N+](=O)[O-])CN1CSc1cnno1", "enthalpy_above_the_lowest_of_these_ev": 2.352}

C16H20N4S (±0.04 eV)

{"isomer": "c1cnc2ncnc(C[C@H]3CNC[C@@H]4CCCS[C@@H]43)c2c1", "enthalpy_above_the_lowest_of_these_ev": 0.000}
{"isomer": "c1cc2cc(CN3CSC[C@H]4CCNC[C@H]43)ncc2cn1", "enthalpy_above_the_lowest_of_these_ev": 0.639}
{"isomer": "c1cc2c(cn1)[C@H]1NCC[C@@H](Sc3cc[nH]n3)[C@@H]1CCC2", "enthalpy_above_the_lowest_of_these_ev": 0.791}
{"isomer": "CC(C)/C(=N\\c1ccc2cnncc2c1)N1CCC[C@H]1S", "enthalpy_above_the_lowest_of_these_ev": 1.199}

C17H21N3O2 (±0.014 eV)

{"isomer": "O=C(Nc1ccc2[nH]cnc2c1)[C@]12CCCCC[C@H]1CCO2", "enthalpy_above_the_lowest_of_these_ev": 0.000}
{"isomer": "O=C(Nc1ccc2[nH]cnc2c1)[C@]12CCCCC[C@@H]1CCO2", "enthalpy_above_the_lowest_of_these_ev": 0.057}

C11H20F2N2O4 (±0.013 eV)

{"isomer": "CO[C@]1(O)[C@H](C(C)C)C[C@@H]([N+](=O)[O-])[C@]1(C)C(N)(F)F", "enthalpy_above_the_lowest_of_these_ev": 0.000}
{"isomer": "CO[C@]1(O)[C@H](C(C)C)C[C@H]([N+](=O)[O-])[C@@]1(C)C(N)(F)F", "enthalpy_above_the_lowest_of_these_ev": 0.028}
{"isomer": "CO[C@]1(O)[C@H](C(C)C)C[C@@H]([N+](=O)[O-])[C@@]1(C)C(N)(F)F", "enthalpy_above_the_lowest_of_these_ev": 0.116}
{"isomer": "CO[C@]1(O)[C@H](C(C)C)C[C@H]([N+](=O)[O-])[C@]1(C)C(N)(F)F", "enthalpy_above_the_lowest_of_these_ev": 0.225}

C15H26N2O3S3 (±0.014 eV)

{"isomer": "NS(=O)(=O)C1(C(=O)NC[C@]23CCCS[C@@H]2CSC3)CCCCC1", "enthalpy_above_the_lowest_of_these_ev": 0.000}
{"isomer": "NS(=O)(=O)C1(C(=O)NC[C@]23CCCS[C@H]2CSC3)CCCCC1", "enthalpy_above_the_lowest_of_these_ev": 0.158}

C5H6F3NO3 (±0.01 eV)

{"isomer": "O=[N+]([O-])OC/C=C/CC(F)(F)F", "enthalpy_above_the_lowest_of_these_ev": 0.000}
{"isomer": "O=[N+]([O-])OC/C=C\\CC(F)(F)F", "enthalpy_above_the_lowest_of_these_ev": 0.024}

C6H10BNO3 (±0.009 eV)

{"isomer": "C#CO[C@H]1[C@H](CN)[C@@H]1B(O)O", "enthalpy_above_the_lowest_of_these_ev": 0.000}
{"isomer": "C#CO[C@H]1[C@H](CN)[C@H]1B(O)O", "enthalpy_above_the_lowest_of_these_ev": 0.150}
{"isomer": "C#CO[C@H]1[C@@H](CN)[C@@H]1B(O)O", "enthalpy_above_the_lowest_of_these_ev": 0.160}
{"isomer": "C#CO[C@H]1[C@@H](CN)[C@H]1B(O)O", "enthalpy_above_the_lowest_of_these_ev": 0.227}